## Computed bond strengths of Cc1ccc2ccc(C(C)C)cc2n1 (isolated molecules, 298.15 K, ±0.03 eV)

bond	radicals formed	bond dissociation enthalpy (eV)
C-H	Cc1ccc2ccc(C(C)C)[c]c2n1 + hydrogen atom ([H])	4.971
C-H	Cc1[c]cc2ccc(C(C)C)cc2n1 + hydrogen atom ([H])	4.886
C-H	Cc1ccc2[c]cc(C(C)C)cc2n1 + hydrogen atom ([H])	4.878
C-H	Cc1ccc2c[c]c(C(C)C)cc2n1 + hydrogen atom ([H])	4.867
C-H	Cc1c[c]c2ccc(C(C)C)cc2n1 + hydrogen atom ([H])	4.864
C-H	[CH2]C(C)c1ccc2ccc(C)nc2c1 + hydrogen atom ([H])	4.404
C-C	Cc1ccc2cc[c]cc2n1 + isopropyl radical (C[CH]C)	4.387
C-C	methyl radical ([CH3]) + CC(C)c1ccc2cc[c]nc2c1	4.291
C-H	[CH2]c1ccc2ccc(C(C)C)cc2n1 + hydrogen atom ([H])	3.932
C-H	C[C](C)c1ccc2ccc(C)nc2c1 + hydrogen atom ([H])	3.738
C-C	C[CH]c1ccc2ccc(C)nc2c1 + methyl radical ([CH3])	3.284